Calculated positions (bohr) and forces (hartree/bohr, ±0.00018), one bond to hydrogen stretched or pressed. Atoms in the order of the SMILES, hydrogens last

molecule	bond	relaxed length (bohr)	length (bohr)	force on H, away from its neighbour (hartree/bohr)	energy above the relaxed shape (hartree)
O=S(=O)(O)OCS	C6–H10	2.048	1.801	0.1284	0.0139

# O=S(=O)(O)OCS

atom x y z Fx Fy Fz
O1 -1.264 2.356 -4.437 -0.0002 0.0002 -0.0003
S2 0.165 1.279 -2.478 -0.0005 -0.0001 0.0003
O3 2.276 -0.315 -2.915 0.0006 -0.0001 -0.0002
O4 0.969 3.509 -0.710 0.0001 -0.0003 0.0005
O5 -1.770 -0.226 -0.749 0.0007 0.0017 -0.0016
C6 -0.750 -2.116 0.890 0.1002 0.0576 -0.0465
S7 1.183 -0.912 3.432 0.0008 0.0004 0.0004
H8 1.843 2.797 0.745 -0.0001 0.0002 -0.0004
H9 0.446 -3.399 -0.177 0.0011 0.0011 -0.0003
H10 -2.189 -2.972 1.553 -0.1025 -0.0604 0.0483
H11 -0.715 0.114 4.754 -0.0001 -0.0002 -0.0002